Calculated enthalpies of isomers of C12H12FNO (isolated molecules, 298.15 K, ±1 kJ/mol)

isomer: enthalpy above the lowest of these (kJ/mol)
C=C(/C=C/c1ccc(F)cc1)NC(C)=O: 0
C=C(/C=C\c1ccc(F)cc1)NC(C)=O: 8